**Computed proton affinities (isolated molecules, 298.15 K, ±3 kJ/mol)**

NCNc1cncc(OC(=O)C2CCC(NN)CC2)c1

| ion formed | atom | proton affinity (kJ/mol) |
| --- | --- | --- |
| NCNc1c[nH+]cc(OC(=O)C2CCC(NN)CC2)c1 | N | 987.5 |
| NCNc1cncc(OC(=O)C2CCC([NH2+]N)CC2)c1 | N | 966.7 |
| NNC1CCC(C(=O)Oc2cncc(NC[NH3+])c2)CC1 | N | 941.2 |
| NC[NH2+]c1cncc(OC(=O)C2CCC(NN)CC2)c1 | N | 931.9 |
| NCNc1cncc(OC(=[OH+])C2CCC(NN)CC2)c1 | O | 869.4 |

NCNc1nc(F)no1

| ion formed | atom | proton affinity (kJ/mol) |
| --- | --- | --- |
| [NH3+]CNc1nc(F)no1 | N | 876.3 |
| NCNc1[nH+]c(F)no1 | N | 869.8 |
| NCNc1nc(F)[nH+]o1 | N | 843.7 |
| NC[NH2+]c1nc(F)no1 | N | 790.9 |

NCOB(OCC(O)C1CCCOCC1)c1cnno1

| ion formed | atom | proton affinity (kJ/mol) |
| --- | --- | --- |
| [NH3+]COB(OCC(O)C1CCCOCC1)c1cnno1 | N | 878.7 |
| NCOB(OCC(O)C1CCC[OH+]CC1)c1cnno1 | O | 844.1 |
| NCOB(OCC(O)C1CCCOCC1)c1c[nH+]no1 | N | 834.1 |
| NCOB(OCC(O)C1CCCOCC1)c1cn[nH+]o1 | N | 805.2 |
| NCOB([OH+]CC(O)C1CCCOCC1)c1cnno1 | O | 791.4 |